Conformers of C=C(C)[C@@H]1C=CCC1, calculated (gas phase, atoms numbered as in the SMILES, hydrogens last, ±0.4 kJ/mol)

conformer,shape,energy above the lowest (kJ/mol)
1,C1-C2-C4-C5 -120°,0.0
2,C1-C2-C4-C5 11°,0.9
3,C1-C2-C4-C5 125°,5.1
4,C1-C2-C4-C5 105°,5.2